# Conformers (calculated, isolated molecules, atoms numbered as in the SMILES, hydrogens last, ±0.4 kJ/mol)

## CC(C)c1nccc2nnnc(/C=N\[C@]34NCCC[C@H]3O4)c12

| conformer | shape | energy above the lowest (kJ/mol) |
| --- | --- | --- |
| 1 | C1-C2-C4-N5 -74°; N11-C12-C13-N14 67°; C13-N14-C15-N16 -99° | 0.0 |
| 2 | C1-C2-C4-N5 18°; N11-C12-C13-N14 -113°; C13-N14-C15-N16 30° | 10.5 |
| 3 | C1-C2-C4-N5 -59°; N11-C12-C13-N14 78°; C13-N14-C15-N16 -100° | 10.5 |
| 4 | C1-C2-C4-N5 91°; N11-C12-C13-N14 79°; C13-N14-C15-N16 -99° | 10.9 |
| 5 | C1-C2-C4-N5 44°; N11-C12-C13-N14 -61°; C13-N14-C15-N16 101° | 16.3 |

## c1[nH]nc2c1[C@H](OC[C@H]1CCCCO1)NCCCC2

| conformer | shape | energy above the lowest (kJ/mol) |
| --- | --- | --- |
| 1 | C5-C6-O7-C8 167°; C6-O7-C8-C9 179°; O7-C8-C9-C10 62°; C8 on C9 equatorial | 0.0 |
| 2 | C5-C6-O7-C8 159°; C6-O7-C8-C9 -80°; O7-C8-C9-C10 176°; C8 on C9 equatorial | 7.6 |
| 3 | C5-C6-O7-C8 -58°; C6-O7-C8-C9 98°; O7-C8-C9-C10 48°; C8 on C9 equatorial | 13.2 |
| 4 | C5-C6-O7-C8 79°; C6-O7-C8-C9 167°; O7-C8-C9-C10 -50°; C8 on C9 equatorial | 19.7 |
| 5 | C5-C6-O7-C8 162°; C6-O7-C8-C9 -78°; O7-C8-C9-C10 -42°; C8 on C9 equatorial | 21.1 |

## OOC[SiH3]

| conformer | shape | energy above the lowest (kJ/mol) |
| --- | --- | --- |
| 1 | H5-O1-O2-C3 -122°; O1-O2-C3-Si4 -178° | 0.0 |
| 2 | H5-O1-O2-C3 144°; O1-O2-C3-Si4 -50° | 5.6 |
| 3 | H5-O1-O2-C3 -105°; O1-O2-C3-Si4 -46° | 5.9 |

## N#C[C@@H]1CCC[C@H](C(N)=O)CCC1

| conformer | shape | energy above the lowest (kJ/mol) |
| --- | --- | --- |
| 1 | C6-C7-C8-N9 92°; C7-C8-N9-H22 0° | 0.0 |
| 2 | C6-C7-C8-N9 82°; C7-C8-N9-H22 -5° | 1.0 |
| 3 | C6-C7-C8-N9 -15°; C7-C8-N9-H22 178° | 1.8 |
| 4 | C6-C7-C8-N9 -85°; C7-C8-N9-H22 -179° | 4.6 |

## N#C[C@@H]1CCC[C@@H](C(N)=O)CCC1

| conformer | shape | energy above the lowest (kJ/mol) |
| --- | --- | --- |
| 1 | C6-C7-C8-N9 -138°; C7-C8-N9-H22 0° | 0.0 |
| 2 | C6-C7-C8-N9 -142°; C7-C8-N9-H22 -173° | 0.1 |
| 3 | C6-C7-C8-N9 -119°; C7-C8-N9-H22 -177° | 5.2 |
| 4 | C6-C7-C8-N9 -127°; C7-C8-N9-H22 -177° | 5.2 |

## O=C[C@H](/C=C\c1ccco1)[C@@H]1CO1

| conformer | shape | energy above the lowest (kJ/mol) |
| --- | --- | --- |
| 1 | O1-C2-C3-C4 132°; C2-C3-C4-C5 83°; C4-C5-C6-C7 174°; C2-C3-C11-C12 158° | 0.0 |
| 2 | O1-C2-C3-C4 -118°; C2-C3-C4-C5 92°; C4-C5-C6-C7 -22°; C2-C3-C11-C12 147° | 0.7 |
| 3 | O1-C2-C3-C4 27°; C2-C3-C4-C5 156°; C4-C5-C6-C7 -176°; C2-C3-C11-C12 40° | 0.8 |
| 4 | O1-C2-C3-C4 122°; C2-C3-C4-C5 84°; C4-C5-C6-C7 175°; C2-C3-C11-C12 -94° | 1.1 |
| 5 | O1-C2-C3-C4 161°; C2-C3-C4-C5 -50°; C4-C5-C6-C7 175°; C2-C3-C11-C12 -86° | 5.9 |